Conformers (calculated, gas phase, atoms numbered as in the SMILES, hydrogens last, from a machine-learned potential, ±0.1 kcal/mol):

CC(=O)C[C@H](N)C(=O)NCB(O)O

conformer: shape | energy above the lowest (kcal/mol)
1: C1-C2-C4-C5 -172°; C2-C4-C5-N6 -166°; C4-C5-N6-H20 43°; C4-C5-C7-O8 86°; C5-C7-N9-C10 170°; hydrogen bond N9-H···O3 2.21 Å; hydrogen bond O13-H···O8 1.79 Å | 0.00
2: C1-C2-C4-C5 -172°; C2-C4-C5-N6 -166°; C4-C5-N6-H20 38°; C4-C5-C7-O8 87°; C5-C7-N9-C10 174°; hydrogen bond N9-H···O3 2.22 Å | 4.34
3: C1-C2-C4-C5 -178°; C2-C4-C5-N6 -66°; C4-C5-N6-H20 -173°; C4-C5-C7-O8 23°; C5-C7-N9-C10 -173°; hydrogen bond N6-H···O3 2.27 Å; hydrogen bond O13-H···O8 1.82 Å | 6.40
4: C1-C2-C4-C5 -112°; C2-C4-C5-N6 -178°; C4-C5-N6-H20 42°; C4-C5-C7-O8 79°; C5-C7-N9-C10 176° | 7.09

CC(=O)CC(=O)C(=O)c1ccc(C#N)cc1

1: C1-C2-C4-C5 -172°; C2-C4-C5-O6 -120°; C4-C5-C7-O8 36°; C5-C7-C9-C10 19° | 0.00
2: C1-C2-C4-C5 178°; C2-C4-C5-O6 117°; C4-C5-C7-O8 -38°; C5-C7-C9-C10 -19° | 0.00

C#C[C@]1(Cl)C[C@@H](P(C)C)[C@H]2C[C@@H](S)OC[C@H](Cl)[C@H]21

1: C5-C6-P7-C8 -72°; C11-C12-S13-H33 -169° | 0.00
2: C5-C6-P7-C8 -73°; C11-C12-S13-H33 180° | 0.44
3: C5-C6-P7-C8 -75°; C11-C12-S13-H33 53° | 0.65
4: C5-C6-P7-C8 -73°; C11-C12-S13-H33 39° | 1.17
5: C5-C6-P7-C8 25°; C11-C12-S13-H33 180° | 1.41

C#C[C@]1(Cl)C[C@@H](P(C)C)[C@H]2C[C@@H](S)OC[C@@H](Cl)[C@H]21

1: C5-C6-P7-C8 -172°; C11-C12-S13-H33 -172° | 0.00
2: C5-C6-P7-C8 -172°; C11-C12-S13-H33 39° | 0.96
3: C5-C6-P7-C8 24°; C11-C12-S13-H33 -170° | 1.19

O=C(O)c1ncc(Cc2ccccc2)cn1

1: O1-C2-O3-H17 180°; O1-C2-C4-N5 -179°; C6-C7-C8-C9 -38°; C7-C8-C9-C10 -68°; hydrogen bond O3-H···N5 1.98 Å | 0.00
2: O1-C2-O3-H17 179°; O1-C2-C4-N5 -179°; C6-C7-C8-C9 46°; C7-C8-C9-C10 -115°; hydrogen bond O3-H···N5 1.98 Å | 0.01
3: O1-C2-O3-H17 180°; O1-C2-C4-N5 -179°; C6-C7-C8-C9 -123°; C7-C8-C9-C10 63°; hydrogen bond O3-H···N5 1.98 Å | 0.16
4: O1-C2-O3-H17 -180°; O1-C2-C4-N5 -1°; C6-C7-C8-C9 -71°; C7-C8-C9-C10 -75°; hydrogen bond O3-H···N16 1.98 Å | 0.26
5: O1-C2-O3-H17 -180°; O1-C2-C4-N5 0°; C6-C7-C8-C9 0°; C7-C8-C9-C10 -88°; hydrogen bond O3-H···N16 1.97 Å | 0.38

NNc1nnncc1CCCc1cccc2nn[nH]c12

1: H21-N1-N2-C3 13°; N1-N2-C3-N4 17°; C7-C8-C9-C10 118°; C8-C9-C10-C11 -53°; C9-C10-C11-C12 163° | 0.00
2: H21-N1-N2-C3 -82°; N1-N2-C3-N4 5°; C7-C8-C9-C10 41°; C8-C9-C10-C11 60°; C9-C10-C11-C12 54° | 0.03
3: H21-N1-N2-C3 -28°; N1-N2-C3-N4 -14°; C7-C8-C9-C10 -108°; C8-C9-C10-C11 60°; C9-C10-C11-C12 61° | 1.35
4: H21-N1-N2-C3 -73°; N1-N2-C3-N4 9°; C7-C8-C9-C10 -103°; C8-C9-C10-C11 70°; C9-C10-C11-C12 -165° | 2.16
5: H21-N1-N2-C3 -76°; N1-N2-C3-N4 12°; C7-C8-C9-C10 52°; C8-C9-C10-C11 66°; C9-C10-C11-C12 63° | 2.74